Geometry, calculated (gas phase, Å, at the energy minimum)

33
C13H20
C -3.5226 0.6969 0.7312
H -0.7499 1.1195 0.4367
C -0.7590 -1.2898 1.8723
C -0.1669 0.7813 3.4442
H 1.7721 2.1785 0.2799
H 0.6992 1.0738 -2.3553
H 2.7585 -0.3374 -2.3955
H 1.8583 3.0338 -1.2600
C -2.9318 -0.4722 0.9726
C 2.7166 0.5889 -1.8263
C 1.2658 -2.5599 -1.0414
C -0.4346 -0.1673 2.7498
H 3.3282 0.4581 -0.9307
H 3.1672 1.3807 -2.4246
H -1.5899 -1.7613 -0.0140
H -1.3682 0.4637 -1.0723
H -4.5412 0.8755 1.0436
H -3.0150 1.5040 0.2226
H 1.2041 -3.4567 -1.6413
C 0.6334 -0.1628 -0.6061
C -1.5276 -0.8606 0.6049
C 1.2945 2.2910 -0.6959
H -3.4968 -1.2382 1.4958
C 0.6079 -1.4502 -1.3745
H -0.0074 -1.4514 -2.2714
H 0.2939 2.6870 -0.5365
H 1.2525 -0.3031 0.2876
H -1.3577 -2.0154 2.4256
H 0.0605 1.6077 4.0700
H 0.1619 -1.7971 1.5834
C -0.7889 0.2195 -0.1762
H 1.8940 -2.5943 -0.1597
C 1.2890 0.9580 -1.4386
SMILES: C#CC[C@@H](C=C)C[C@@H](C=C)C(C)C

33
C13H20
C -0.6405 -0.7432 0.3809
C -0.8889 -2.9254 -0.8333
H -3.3479 -0.0255 0.3112
C 1.0255 0.2671 -1.2780
C 2.2501 -0.1942 -0.5474
H 2.6631 0.5031 0.1755
H 2.4445 -2.0885 -1.4483
C -2.8009 0.4077 1.1482
H -1.5346 0.2909 3.5845
H 0.1801 1.2630 0.4226
H 3.7260 -1.6558 -0.1871
H -0.5116 1.1949 2.4774
C -1.2744 -1.6682 -0.6162
C 2.0472 3.6076 -0.5946
C -1.6021 -0.4447 1.5523
H -1.9778 -1.4162 1.8865
H -0.0102 -0.4046 3.0295
H 2.1278 1.3110 -2.8186
C -0.8689 0.1951 2.7265
C 1.7245 2.6760 -1.2889
H -0.0612 -3.3579 -0.2855
C 2.8393 -1.3742 -0.7368
H -2.4891 1.4140 0.8662
C -0.1383 0.5247 -0.3162
C 1.3301 1.5289 -2.1074
H -2.1031 -1.2671 -1.1933
H 0.2233 -1.2633 0.8063
H 2.3356 4.4340 0.0059
H 0.4436 1.7970 -2.6854
H -3.4949 0.5016 1.9834
H 0.7326 -0.5145 -1.9834
H -1.3890 -3.5522 -1.5578
H -0.9597 0.9789 -0.8787
SMILES: C#CC[C@@H](C=C)C[C@H](C=C)C(C)C

30
C12H18
H 3.2460 -0.3966 -1.1089
C -2.7988 1.0406 -1.2020
H 2.7934 -0.8298 1.3069
C -1.3557 0.8802 -1.0457
C 0.4453 0.3543 2.0267
H -2.7172 -2.5719 -0.0439
H -0.9898 1.6648 -0.3832
H 3.0067 0.8696 1.6725
C 0.5524 -0.5879 -0.2797
H -2.5789 -3.3264 -1.7261
H -0.6480 1.2715 3.5801
H 1.0382 -0.4802 -1.2530
C -1.4245 -1.5952 -1.3860
H -0.8676 1.0230 -2.0136
H -0.1969 2.3569 2.1553
H -1.0116 -1.5916 -2.3914
C -0.9643 -0.4953 -0.4791
H 0.4561 -0.6144 2.5201
H 4.5456 0.2698 -0.1325
H 3.3135 1.3369 -0.7992
H 0.7874 -1.5959 0.0757
C -2.2827 -2.5506 -1.0349
C 1.1503 0.4231 0.7061
C 3.4833 0.3542 -0.3571
H -1.4615 -0.6138 0.4860
H 1.0321 1.4358 0.3079
C 2.6516 0.1781 0.9063
C -0.1663 1.3787 2.6190
C -3.9936 1.1546 -1.3116
H -5.0448 1.2573 -1.4146
SMILES: C#CC[C@@H](C=C)C[C@@H](C=C)CC

30
C12H18
H -0.6985 0.2874 1.5645
H -0.1968 3.6924 0.3549
H 0.3467 -3.5563 -0.9948
H 3.0524 2.8716 2.9167
C 1.1350 2.8207 1.7086
H 0.7089 2.5876 -1.8046
H -1.1113 1.6030 -0.5355
H -3.3009 -0.8711 -2.0442
H 0.9817 0.1372 1.1135
H -2.5465 -0.9651 0.2640
H 0.2351 -1.0087 -1.0295
H 0.9468 -2.2116 1.0383
H -1.5466 -0.8858 -2.6299
H 2.7220 1.3122 -2.0802
C -1.8184 -0.9523 -0.5443
C -0.0242 0.2457 0.7024
H 2.2873 0.2326 -0.6505
C 2.1541 2.8417 2.3522
H -0.7194 -2.2665 1.5733
C 2.0259 1.0621 -1.2927
C -0.1294 1.5641 -0.0544
C 0.9035 1.7602 -1.1290
C -0.0849 -2.2616 0.6820
H -0.0437 -4.4197 0.4920
H -0.9478 2.6990 1.5926
C -0.3800 -0.9943 -0.1257
C -0.0926 2.7630 0.9175
H -1.3214 -3.6431 -0.4439
C -0.2898 -3.5452 -0.1089
C -2.2472 -0.8994 -1.8047
SMILES: C#CC[C@@H](C=C)C[C@H](C=C)CC